## Conformers (computed, gas phase, atoms numbered as in the SMILES, hydrogens last, machine-learned potential, ±0.004 eV)

### CP(C)[C@@H]1C[C@H]1/C=C/C=O

conformer: shape | relative energy (eV)
1: C1-P2-C4-C5 164°; C5-C6-C7-C8 32°; C7-C8-C9-O10 180° | 0.000
2: C1-P2-C4-C5 165°; C5-C6-C7-C8 9°; C7-C8-C9-O10 -2° | 0.100
3: C1-P2-C4-C5 -97°; C5-C6-C7-C8 -7°; C7-C8-C9-O10 -4° | 0.102

### CP(C)[C@@H]1C[C@H]1/C=C\C=O

1: C1-P2-C4-C5 162°; C5-C6-C7-C8 -149°; C7-C8-C9-O10 -180° | 0.000
2: C1-P2-C4-C5 149°; C5-C6-C7-C8 -164°; C7-C8-C9-O10 -10° | 0.028
3: C1-P2-C4-C5 30°; C5-C6-C7-C8 -160°; C7-C8-C9-O10 -5° | 0.054
4: C1-P2-C4-C5 167°; C5-C6-C7-C8 117°; C7-C8-C9-O10 -177° | 0.118

### CP(C)[C@@H]1C[C@@H]1/C=C/CC(=O)O

1: C1-P2-C4-C5 159°; C5-C6-C7-C8 149°; C7-C8-C9-C10 127°; C8-C9-C10-O11 17°; C9-C10-O12-H27 -178° | 0.000
2: C1-P2-C4-C5 166°; C5-C6-C7-C8 20°; C7-C8-C9-C10 110°; C8-C9-C10-O11 151°; C9-C10-O12-H27 4° | 0.050
3: C1-P2-C4-C5 -97°; C5-C6-C7-C8 22°; C7-C8-C9-C10 -132°; C8-C9-C10-O11 -12°; C9-C10-O12-H27 178° | 0.066
4: C1-P2-C4-C5 -96°; C5-C6-C7-C8 29°; C7-C8-C9-C10 131°; C8-C9-C10-O11 22°; C9-C10-O12-H27 -178° | 0.076

### CP(C)[C@@H]1C[C@@H]1/C=C\CC(=O)O

1: C1-P2-C4-C5 157°; C5-C6-C7-C8 165°; C7-C8-C9-C10 104°; C8-C9-C10-O11 -10°; C9-C10-O12-H27 179° | 0.000
2: C1-P2-C4-C5 -100°; C5-C6-C7-C8 154°; C7-C8-C9-C10 -144°; C8-C9-C10-O11 -10°; C9-C10-O12-H27 179° | 0.018
3: C1-P2-C4-C5 167°; C5-C6-C7-C8 51°; C7-C8-C9-C10 -109°; C8-C9-C10-O11 111°; C9-C10-O12-H27 178° | 0.072
4: C1-P2-C4-C5 164°; C5-C6-C7-C8 52°; C7-C8-C9-C10 137°; C8-C9-C10-O11 8°; C9-C10-O12-H27 -179° | 0.090
5: C1-P2-C4-C5 -94°; C5-C6-C7-C8 62°; C7-C8-C9-C10 -133°; C8-C9-C10-O11 -7°; C9-C10-O12-H27 179° | 0.093

### CP(C)[C@@H]1C[C@H]1/C=C/CC(=O)O

1: C1-P2-C4-C5 162°; C5-C6-C7-C8 -148°; C7-C8-C9-C10 127°; C8-C9-C10-O11 8°; C9-C10-O12-H27 -179° | 0.000
2: C1-P2-C4-C5 -95°; C5-C6-C7-C8 96°; C7-C8-C9-C10 128°; C8-C9-C10-O11 9°; C9-C10-O12-H27 -179° | 0.042
3: C1-P2-C4-C5 162°; C5-C6-C7-C8 92°; C7-C8-C9-C10 125°; C8-C9-C10-O11 8°; C9-C10-O12-H27 -179° | 0.042
4: C1-P2-C4-C5 -93°; C5-C6-C7-C8 96°; C7-C8-C9-C10 117°; C8-C9-C10-O11 -121°; C9-C10-O12-H27 -180° | 0.062

### CP(C)[C@@H]1C[C@@H]1/C=C/CCO

1: C1-P2-C4-C5 161°; C5-C6-C7-C8 19°; C7-C8-C9-C10 105°; C8-C9-C10-O11 -64°; C9-C10-O11-H28 67° | 0.000
2: C1-P2-C4-C5 159°; C5-C6-C7-C8 149°; C7-C8-C9-C10 106°; C8-C9-C10-O11 -63°; C9-C10-O11-H28 48° | 0.062
3: C1-P2-C4-C5 161°; C5-C6-C7-C8 -171°; C7-C8-C9-C10 -91°; C8-C9-C10-O11 69°; C9-C10-O11-H28 -57° | 0.069
4: C1-P2-C4-C5 -98°; C5-C6-C7-C8 172°; C7-C8-C9-C10 -14°; C8-C9-C10-O11 -65°; C9-C10-O11-H28 69° | 0.093
5: C1-P2-C4-C5 166°; C5-C6-C7-C8 28°; C7-C8-C9-C10 37°; C8-C9-C10-O11 62°; C9-C10-O11-H28 -59° | 0.116